Computed bond lengths and angles (isolated molecules, atoms numbered as in the SMILES, hydrogens last):

OCC[C@H]1CCN(CO)CO1

bond	length (Å)
O1-C2	1.414
C2-C3	1.522
C3-C4	1.519
C4-C5	1.522
C5-C6	1.521
C6-N7	1.458
N7-C8	1.420
C8-O9	1.433
N7-C10	1.448
C10-O11	1.406
O11-C4	1.431

angle	value (degrees)
O1-C2-C3	112.9
C2-C3-C4	115.0
C3-C4-C5	114.5
C3-C4-O11	107.9
C5-C4-O11	109.6
C4-C5-C6	110.0
C5-C6-N7	108.4
C6-N7-C8	114.5
C6-N7-C10	110.3
C8-N7-C10	113.3
N7-C8-O9	110.7
N7-C10-O11	110.6
C10-O11-C4	111.3

OCC[C@H]1CCNC1

bond	length (Å)
O1-C2	1.412
C2-C3	1.524
C3-C4	1.534
C4-C5	1.549
C5-C6	1.537
C6-N7	1.468
N7-C8	1.466
C8-C4	1.533

angle	value (degrees)
O1-C2-C3	114.0
C2-C3-C4	117.3
C3-C4-C5	113.4
C3-C4-C8	114.3
C5-C4-C8	103.1
C4-C5-C6	105.5
C5-C6-N7	103.7
C6-N7-C8	104.4
N7-C8-C4	102.8

OCC[C@H]1CCN[C@@]2(Sc3nccnn3)CNCC[C@@H]12

bond	length (Å)
O1-C2	1.416
C2-C3	1.523
C3-C4	1.525
C4-C5	1.526
C5-C6	1.520
C6-N7	1.465
N7-C8	1.433
C8-S9	1.901
S9-C10	1.752
C10:N11	1.348
N11:C12	1.317
C12:C13	1.397
C13:N14	1.323
N14:N15	1.335
C8-C16	1.533
C16-N17	1.450
N17-C18	1.459
C18-C19	1.524
C19-C20	1.534
C20-C4	1.532
C20-C8	1.531
N15:C10	1.337

angle	value (degrees)
O1-C2-C3	112.6
C2-C3-C4	113.5
C3-C4-C5	112.0
C3-C4-C20	113.4
C5-C4-C20	110.1
C4-C5-C6	110.9
C5-C6-N7	110.4
C6-N7-C8	116.0
N7-C8-S9	104.8
N7-C8-C16	109.9
N7-C8-C20	110.2
S9-C8-C16	106.0
S9-C8-C20	114.3
C16-C8-C20	111.4

OCC[C@H]1CCN[C@H]2CC[C@H]12

bond	length (Å)
O1-C2	1.424
C2-C3	1.513
C3-C4	1.521
C4-C5	1.541
C5-C6	1.534
C6-N7	1.473
N7-C8	1.445
C8-C9	1.537
C9-C10	1.561
C10-C11	1.548
C11-C4	1.513
C11-C8	1.518

angle	value (degrees)
O1-C2-C3	108.0
C2-C3-C4	113.3
C3-C4-C5	111.1
C3-C4-C11	115.1
C5-C4-C11	103.6
C4-C5-C6	114.4
C5-C6-N7	112.2
C6-N7-C8	105.6
N7-C8-C9	128.0
N7-C8-C11	111.7
C9-C8-C11	88.2
C8-C9-C10	85.9
C9-C10-C11	86.3
C10-C11-C4	132.6

OCC[C@H]1CCN[C@H]2CC[C@@H]12

bond	length (Å)
O1-C2	1.424
C2-C3	1.513
C3-C4	1.526
C4-C5	1.527
C5-C6	1.519
C6-N7	1.457
N7-C8	1.455
C8-C9	1.542
C9-C10	1.547
C10-C11	1.549
C11-C4	1.521
C11-C8	1.546

angle	value (degrees)
O1-C2-C3	108.1
C2-C3-C4	114.3
C3-C4-C5	113.2
C3-C4-C11	110.1
C5-C4-C11	111.4
C4-C5-C6	110.3
C5-C6-N7	108.6
C6-N7-C8	113.0
N7-C8-C9	109.8
N7-C8-C11	109.7
C9-C8-C11	87.7
C8-C9-C10	88.1
C9-C10-C11	87.4
C10-C11-C4	122.7

OCC[C@H]1CCN[C@H]2CCCC[C@H]12

bond	length (Å)
O1-C2	1.424
C2-C3	1.514
C3-C4	1.529
C4-C5	1.528
C5-C6	1.518
C6-N7	1.456
N7-C8	1.456
C8-C9	1.520
C9-C10	1.523
C10-C11	1.523
C11-C12	1.525
C12-C13	1.529
C13-C4	1.536
C13-C8	1.530

angle	value (degrees)
O1-C2-C3	108.1
C2-C3-C4	114.5
C3-C4-C5	111.6
C3-C4-C13	111.6
C5-C4-C13	110.1
C4-C5-C6	111.4
C5-C6-N7	109.3
C6-N7-C8	111.5
N7-C8-C9	109.7
N7-C8-C13	109.6
C9-C8-C13	111.5
C8-C9-C10	111.3
C9-C10-C11	110.4
C10-C11-C12	111.3